## Geometry and vibrations (computed, gas phase, Å, at the energy minimum)

### CS(=O)(=O)c1cc2ccc(C3CC3)cc2o1, C12H12O3S

Harmonic vibrations (cm^-1): 20, 40, 55, 93, 109, 170, 200, 208, 234, 264, 293, 327, 354, 373, 438, 443, 492, 500, 520, 551, 622, 639, 654, 730, 762, 779, 795, 822, 831, 835, 865, 886, 902, 938, 950, 968, 975, 979, 983, 1054, 1077, 1086, 1106, 1132, 1146, 1166, 1186, 1204, 1214, 1232, 1264, 1281, 1327, 1353, 1372, 1394, 1410, 1451, 1459, 1464, 1474, 1515, 1534, 1583, 1627, 1668, 3060, 3147, 3150, 3154, 3166, 3179, 3182, 3204, 3212, 3234, 3246, 3273
Zero-point energy: 136.6 kcal/mol
Entropy at 298.15 K (vibrations below 60 cm^-1 counted as 60): 499.0 J/(mol K)
Rotational constants (GHz): 1.422, 0.219, 0.201

28
CS(=O)(=O)c1cc2ccc(C3CC3)cc2o1 C12H12O3S
C -1.3654 -2.7818 3.6075
S -2.5887 -1.8715 2.7232
O -2.9492 -0.7377 3.5134
O -3.5808 -2.7783 2.2339
C -1.7170 -1.3193 1.3104
C -1.9050 -1.6390 0.0090
C -0.9256 -0.8719 -0.7124
C -0.5680 -0.7181 -2.0579
C 0.4681 0.1431 -2.3619
C 1.1685 0.8610 -1.3672
C 2.2839 1.7570 -1.7836
C 2.6011 3.0095 -1.0224
C 1.9750 3.1030 -2.3862
C 0.8244 0.7124 -0.0306
C -0.2216 -0.1530 0.2544
O -0.7036 -0.4224 1.5038
H -1.0583 -3.6347 3.0098
H -1.8418 -3.1060 4.5303
H -0.5305 -2.1205 3.8232
H -2.6452 -2.3245 -0.3632
H -1.0909 -1.2535 -2.8372
H 0.7580 0.2872 -3.3942
H 3.1307 1.2414 -2.2182
H 3.6382 3.2877 -0.9176
H 1.9764 3.2562 -0.1773
H 2.5857 3.4431 -3.2080
H 0.9352 3.3895 -2.4341
H 1.3464 1.2412 0.7530

### CS(=O)(=O)c1ccc2cc(C(F)(F)F)oc2c1, C10H7F3O3S

Harmonic vibrations (cm^-1): 30, 37, 62, 94, 103, 169, 199, 215, 230, 243, 301, 324, 341, 357, 399, 421, 446, 494, 501, 539, 549, 602, 606, 629, 702, 707, 747, 761, 782, 826, 832, 859, 909, 930, 954, 975, 978, 982, 1079, 1100, 1147, 1182, 1202, 1206, 1223, 1245, 1264, 1322, 1352, 1371, 1383, 1396, 1455, 1460, 1462, 1505, 1623, 1654, 1662, 3060, 3166, 3176, 3200, 3214, 3224, 3275
Zero-point energy: 100.7 kcal/mol
Entropy at 298.15 K (vibrations below 60 cm^-1 counted as 60): 506.8 J/(mol K)
Rotational constants (GHz): 1.288, 0.178, 0.167

24
CS(=O)(=O)c1ccc2cc(C(F)(F)F)oc2c1 C10H7F3O3S
C 3.2962 -0.9872 -1.9242
S 2.3131 -2.0701 -0.9326
O 1.9348 -3.1841 -1.7497
O 2.9979 -2.2674 0.3105
C 0.8613 -1.1176 -0.6032
C -0.1651 -1.0942 -1.5612
C -1.3142 -0.3569 -1.3387
C -1.4209 0.3538 -0.1383
C -2.4213 1.1971 0.4609
C -1.9087 1.5572 1.6568
C -2.4685 2.4117 2.7423
F -1.6854 3.4602 2.9974
F -3.6682 2.8671 2.3839
F -2.6055 1.7319 3.8809
O -0.6753 1.0340 1.8964
C -0.3772 0.2948 0.7904
C 0.7859 -0.4299 0.5994
H 2.7554 -0.7531 -2.8369
H 3.5214 -0.0904 -1.3544
H 4.2074 -1.5370 -2.1503
H -0.0503 -1.6807 -2.4614
H -2.1107 -0.3420 -2.0681
H -3.3784 1.4884 0.0675
H 1.5763 -0.4856 1.3326